Bond lengths and angles, computed (gas phase, atoms numbered as in the SMILES, hydrogens last):

Oc1ccc(C(F)F)o1

bond: length (Å)
O1-C2: 1.334
C2:C3: 1.355
C3:C4: 1.433
C4:C5: 1.353
C5-C6: 1.472
C6-F7: 1.360
C6-F8: 1.360
C5:O9: 1.373
O9:C2: 1.347

angle: value (degrees)
O1-C2-C3: 131.1
O1-C2-O9: 116.6
C3-C2-O9: 112.2
C2-C3-C4: 104.8
C3-C4-C5: 106.9
C4-C5-C6: 132.3
C4-C5-O9: 110.1
C6-C5-O9: 117.6
C5-C6-F7: 111.5
C5-C6-F8: 111.4
F7-C6-F8: 106.0
C5-O9-C2: 106.0

Oc1ccc([C@H]2CO2)o1

bond: length (Å)
O1-C2: 1.338
C2:C3: 1.353
C3:C4: 1.435
C4:C5: 1.354
C5-C6: 1.462
C6-C7: 1.460
C7-O8: 1.425
C5:O9: 1.383
O9:C2: 1.347
O8-C6: 1.442

angle: value (degrees)
O1-C2-C3: 131.2
O1-C2-O9: 116.7
C3-C2-O9: 112.2
C2-C3-C4: 104.8
C3-C4-C5: 107.4
C4-C5-C6: 134.6
C4-C5-O9: 109.3
C6-C5-O9: 116.1
C5-C6-C7: 120.4
C5-C6-O8: 117.5
C7-C6-O8: 58.8
C6-C7-O8: 60.0
C7-O8-C6: 61.2
C5-O9-C2: 106.4

Oc1ccc(OC(F)(F)F)o1

bond: length (Å)
O1-C2: 1.337
C2:C3: 1.351
C3:C4: 1.441
C4:C5: 1.345
C5-O6: 1.359
O6-C7: 1.362
C7-F8: 1.328
C7-F9: 1.327
C7-F10: 1.316
C5:O11: 1.367
O11:C2: 1.356

angle: value (degrees)
O1-C2-C3: 131.5
O1-C2-O11: 116.5
C3-C2-O11: 112.0
C2-C3-C4: 105.3
C3-C4-C5: 105.8
C4-C5-O6: 133.3
C4-C5-O11: 111.6
O6-C5-O11: 115.0
C5-O6-C7: 115.6
O6-C7-F8: 111.8
O6-C7-F9: 112.1
O6-C7-F10: 107.2
F8-C7-F9: 107.6
F8-C7-F10: 108.9

Sc1ccc(-c2ccc(Cl)cc2)o1

bond: length (Å)
S1-C2: 1.738
C2:C3: 1.360
C3:C4: 1.425
C4:C5: 1.365
C5-C6: 1.455
C6:C7: 1.398
C7:C8: 1.386
C8:C9: 1.390
C9-Cl10: 1.730
C9:C11: 1.388
C11:C12: 1.388
C5:O13: 1.362
O13:C2: 1.367
C12:C6: 1.397

angle: value (degrees)
S1-C2-C3: 131.6
S1-C2-O13: 118.3
C3-C2-O13: 110.0
C2-C3-C4: 106.4
C3-C4-C5: 106.5
C4-C5-C6: 133.3
C4-C5-O13: 109.9
C6-C5-O13: 116.8
C5-C6-C7: 120.3
C5-C6-C12: 120.8
C7-C6-C12: 118.9
C6-C7-C8: 120.8
C7-C8-C9: 119.2
C8-C9-Cl10: 119.5

Sc1ccc([C@H]2CO2)o1

bond: length (Å)
S1-C2: 1.738
C2:C3: 1.359
C3:C4: 1.429
C4:C5: 1.357
C5-C6: 1.470
C6-C7: 1.468
C7-O8: 1.429
C5:O9: 1.358
O9:C2: 1.371
O8-C6: 1.423

angle: value (degrees)
S1-C2-C3: 131.6
S1-C2-O9: 118.2
C3-C2-O9: 110.0
C2-C3-C4: 106.6
C3-C4-C5: 105.8
C4-C5-C6: 132.7
C4-C5-O9: 111.0
C6-C5-O9: 116.3
C5-C6-C7: 121.0
C5-C6-O8: 114.6
C7-C6-O8: 59.2
C6-C7-O8: 58.8
C7-O8-C6: 62.0
C5-O9-C2: 106.6

2-mercaptofuran (Sc1ccco1)

bond: length (Å)
S1-C2: 1.739
C2:C3: 1.359
C3:C4: 1.429
C4:C5: 1.355
C5:O6: 1.358
O6:C2: 1.366

angle: value (degrees)
S1-C2-C3: 131.2
S1-C2-O6: 118.4
C3-C2-O6: 110.2
C2-C3-C4: 106.3
C3-C4-C5: 105.9
C4-C5-O6: 110.9
C5-O6-C2: 106.6